## Conformers of COC(=O)[C@@H]1C[C@H](NC(=O)N[C@@H]2CCCCO2)[C@H](Cl)CN1 (computed, isolated molecules, atoms numbered as in the SMILES, hydrogens last, from a machine-learned potential, ±0.4 kJ/mol)

| conformer | shape | ΔE (kJ/mol) |
| --- | --- | --- |
| 1 | C1-O2-C3-O4 1°; O2-C3-C5-C6 -36°; C6-C7-N8-C9 161°; C7-N8-C9-O10 -11°; N8-C9-N11-C12 173°; C3 on C5 equatorial; N8 on C7 equatorial; Cl19 on C18 axial; N11 on C12 equatorial | 0.0 |
| 2 | C1-O2-C3-O4 1°; O2-C3-C5-C6 -37°; C6-C7-N8-C9 158°; C7-N8-C9-O10 -14°; N8-C9-N11-C12 13°; C3 on C5 equatorial; N8 on C7 equatorial; Cl19 on C18 axial; N11 on C12 equatorial | 6.6 |
| 3 | C1-O2-C3-O4 1°; O2-C3-C5-C6 -37°; C6-C7-N8-C9 171°; C7-N8-C9-O10 152°; N8-C9-N11-C12 -169°; C3 on C5 equatorial; N8 on C7 equatorial; Cl19 on C18 axial; N11 on C12 equatorial | 12.8 |
| 4 | C1-O2-C3-O4 1°; O2-C3-C5-C6 164°; C6-C7-N8-C9 159°; C7-N8-C9-O10 -14°; N8-C9-N11-C12 -164° | 19.5 |
| 5 | C1-O2-C3-O4 1°; O2-C3-C5-C6 169°; C6-C7-N8-C9 161°; C7-N8-C9-O10 -7°; N8-C9-N11-C12 0°; hydrogen bond N8-H···O17 2.05 Å | 21.0 |